Molecules relaxed and distorted, computed positions (Å). Atoms in the order of the SMILES, hydrogens last

CP(C)[C@H]1CCC=C1Br

2.524 eV higher:
atom x y z
C1 1.649 -1.773 -0.255
P2 1.361 0.123 -0.009
C3 2.021 0.496 -1.644
C4 -0.507 -0.131 -0.186
C5 -1.229 -0.668 1.048
C6 -1.660 0.602 1.865
C7 -1.864 1.645 0.790
C8 -1.152 1.304 -0.410
Br9 -1.206 1.999 -2.002
H10 1.342 -2.337 0.728
H11 1.204 -2.260 -1.074
H12 2.737 -1.923 -0.102
H13 1.365 -0.064 -2.586
H14 2.997 0.188 -1.699
H15 1.785 1.498 -1.738
H16 -0.705 -0.883 -1.126
H17 -0.648 -1.368 1.581
H18 -2.206 -1.146 0.834
H19 -0.852 0.950 2.603
H20 -2.568 0.530 2.366
H21 -2.217 2.596 0.767

Relaxed:
atom x y z
C1 1.695 -1.791 -0.095
P2 1.313 0.005 0.018
C3 1.903 0.489 -1.652
C4 -0.529 -0.110 -0.243
C5 -1.204 -0.608 1.055
C6 -1.600 0.667 1.823
C7 -1.758 1.680 0.723
C8 -1.185 1.235 -0.394
Br9 -1.160 2.178 -2.022
H10 1.322 -2.319 0.782
H11 1.267 -2.241 -0.992
H12 2.777 -1.916 -0.122
H13 1.407 -0.076 -2.442
H14 2.975 0.294 -1.698
H15 1.742 1.551 -1.822
H16 -0.729 -0.759 -1.100
H17 -0.564 -1.266 1.643
H18 -2.104 -1.164 0.789
H19 -0.813 0.976 2.515
H20 -2.511 0.531 2.405
H21 -2.239 2.640 0.834

C=CCC[C@H](Br)c1ccc(N)cc1

Relaxed:
atom x y z
C1 -2.756 -0.932 1.315
C2 -2.972 0.188 0.626
C3 -2.289 0.536 -0.659
C4 -1.472 1.829 -0.562
C5 -0.347 1.708 0.454
Br6 0.547 3.467 0.591
C7 0.656 0.642 0.153
C8 0.959 -0.318 1.113
C9 1.860 -1.343 0.849
C10 2.486 -1.426 -0.394
N11 3.347 -2.483 -0.690
C12 2.189 -0.461 -1.362
C13 1.289 0.556 -1.089
H14 -2.052 -1.676 0.964
H15 -3.276 -1.134 2.241
H16 -3.678 0.918 1.012
H17 -1.645 -0.289 -0.968
H18 -3.039 0.672 -1.442
H19 -2.119 2.658 -0.272
H20 -1.056 2.077 -1.538
H21 -0.752 1.556 1.449
H22 0.482 -0.269 2.083
H23 2.075 -2.083 1.609
H24 4.012 -2.286 -1.419
H25 3.793 -2.894 0.113
H26 2.669 -0.512 -2.330
H27 1.090 1.302 -1.846

10.332 eV higher:
atom x y z
C1 -2.691 -0.913 1.193
C2 -2.910 0.085 0.452
C3 -2.331 0.415 -0.586
C4 -1.614 1.891 -0.588
C5 -0.256 1.799 0.496
Br6 0.523 3.423 0.536
C7 0.940 0.542 0.209
C8 0.953 -0.483 1.180
C9 2.013 -1.182 0.658
C10 2.380 -1.440 -0.459
N11 3.311 -2.476 -0.644
C12 2.144 -0.554 -1.410
C13 1.343 0.525 -1.142
H14 -1.921 -1.584 0.923
H15 -3.227 -1.147 2.180
H16 -3.650 0.889 0.924
H17 -1.686 -0.360 -0.912
H18 -3.127 1.021 -1.248
H19 -2.110 2.699 -0.318
H20 -1.056 2.020 -1.698
H21 -0.641 1.784 1.339
H22 0.297 -0.151 2.109
H23 2.201 -2.204 1.463
H24 3.908 -2.285 -1.475
H25 3.687 -2.953 0.241
H26 2.645 -0.460 -2.440
H27 1.155 1.202 -1.860